Bond lengths and angles (computed, isolated molecules, atoms numbered as in the SMILES, hydrogens last)

C[C@H](Nc1nc(Cl)nnc1CCN)c1cccc2ccnnc12

bond,length (Å)
C1-C2,1.521
C2-N3,1.464
N3-C4,1.339
C4:N5,1.331
N5:C6,1.328
C6-Cl7,1.730
C6:N8,1.311
N8:N9,1.355
N9:C10,1.312
C10-C11,1.503
C11-C12,1.537
C12-N13,1.467
C2-C14,1.519
C14:C15,1.369
C15:C16,1.418
C16:C17,1.367
C17:C18,1.417
C18:C19,1.402
C19:C20,1.372
C20:N21,1.356
N21:N22,1.304
N22:C23,1.360
C10:C4,1.437
C23:C14,1.430
C23:C18,1.415

angle,value (degrees)
C1-C2-N3,112.0
C1-C2-C14,114.3
N3-C2-C14,111.1
C2-N3-C4,123.3
N3-C4-N5,119.8
N3-C4-C10,121.0
N5-C4-C10,119.2
C4-N5-C6,114.8
N5-C6-Cl7,115.2
N5-C6-N8,129.5
Cl7-C6-N8,115.3
C6-N8-N9,115.5
N8-N9-C10,120.8
N9-C10-C11,116.1

C[C@](O)(Br)CSc1nsnc1N

bond,length (Å)
C1-C2,1.508
C2-O3,1.365
C2-Br4,2.027
C2-C5,1.526
C5-S6,1.814
S6-C7,1.745
C7:N8,1.314
N8:S9,1.643
S9:N10,1.635
N10:C11,1.312
C11-N12,1.373
C11:C7,1.441

angle,value (degrees)
C1-C2-O3,108.9
C1-C2-Br4,106.7
C1-C2-C5,114.4
O3-C2-Br4,109.8
O3-C2-C5,114.1
Br4-C2-C5,102.4
C2-C5-S6,113.7
C5-S6-C7,100.6
S6-C7-N8,125.1
S6-C7-C11,121.7
N8-C7-C11,113.2
C7-N8-S9,107.5
N8-S9-N10,98.2
S9-N10-C11,107.8

C[C@](O)(C(N)=O)c1nncc2c(F)ccc(Cl)c12

bond,length (Å)
C1-C2,1.534
C2-O3,1.403
C2-C4,1.538
C4-N5,1.347
C4=O6,1.218
C2-C7,1.529
C7:N8,1.312
N8:N9,1.360
N9:C10,1.304
C10:C11,1.419
C11:C12,1.405
C12-F13,1.339
C12:C14,1.363
C14:C15,1.404
C15:C16,1.377
C16-Cl17,1.722
C16:C18,1.419
C18:C7,1.443
C18:C11,1.413

angle,value (degrees)
C1-C2-O3,108.3
C1-C2-C4,106.2
C1-C2-C7,111.1
O3-C2-C4,109.1
O3-C2-C7,108.8
C4-C2-C7,113.3
C2-C4-N5,115.8
C2-C4-O6,119.6
N5-C4-O6,124.5
C2-C7-N8,113.1
C2-C7-C18,124.7
N8-C7-C18,121.9
C7-N8-N9,122.6
N8-N9-C10,117.6

C[C@](O)([C@H]1N[C@H]2SC[C@@H]2N1)[C@@H]1CCCCCCO1

bond,length (Å)
C1-C2,1.520
C2-O3,1.422
C2-C4,1.537
C4-N5,1.507
N5-C6,1.431
C6-S7,1.867
S7-C8,1.869
C8-C9,1.529
C9-N10,1.465
C2-C11,1.539
C11-C12,1.518
C12-C13,1.526
C13-C14,1.534
C14-C15,1.542
C15-C16,1.528
C16-C17,1.514
C17-O18,1.417
N10-C4,1.510
O18-C11,1.420
C9-C6,1.491

angle,value (degrees)
C1-C2-O3,109.9
C1-C2-C4,111.9
C1-C2-C11,110.6
O3-C2-C4,107.2
O3-C2-C11,105.5
C4-C2-C11,111.5
C2-C4-N5,112.9
C2-C4-N10,109.9
N5-C4-N10,107.7
C4-N5-C6,101.5
N5-C6-S7,134.7
N5-C6-C9,100.2
S7-C6-C9,87.5
C6-S7-C8,73.5

C[C@](O)([C@H]1c2nnsc2N[C@H]2CC[C@@H](NN)C[C@@H]12)n1ccnc1

bond,length (Å)
C1-C2,1.523
C2-O3,1.405
C2-C4,1.551
C4-C5,1.501
C5:N6,1.354
N6:N7,1.289
N7:S8,1.702
S8:C9,1.700
C9-N10,1.358
N10-C11,1.472
C11-C12,1.522
C12-C13,1.525
C13-C14,1.520
C14-N15,1.462
N15-N16,1.432
C14-C17,1.528
C17-C18,1.528
C2-N19,1.461
N19:C20,1.375
C20:C21,1.368
C21:N22,1.374
N22:C23,1.313
C18-C4,1.544
C23:N19,1.362
C9:C5,1.384
C18-C11,1.537

angle,value (degrees)
C1-C2-O3,110.5
C1-C2-C4,110.9
C1-C2-N19,109.0
O3-C2-C4,112.2
O3-C2-N19,105.1
C4-C2-N19,109.0
C2-C4-C5,112.9
C2-C4-C18,116.6
C5-C4-C18,106.6
C4-C5-N6,125.8
C4-C5-C9,120.3
N6-C5-C9,113.6
C5-N6-N7,115.5
N6-N7-S8,110.4

C[C@](O)([C@H]1c2nnsc2N[C@@H]2CC[C@@H](NN)C[C@H]21)n1ccnc1

bond,length (Å)
C1-C2,1.521
C2-O3,1.402
C2-C4,1.567
C4-C5,1.501
C5:N6,1.358
N6:N7,1.285
N7:S8,1.704
S8:C9,1.701
C9-N10,1.358
N10-C11,1.465
C11-C12,1.523
C12-C13,1.521
C13-C14,1.526
C14-N15,1.462
N15-N16,1.431
C14-C17,1.520
C17-C18,1.526
C2-N19,1.472
N19:C20,1.377
C20:C21,1.367
C21:N22,1.375
N22:C23,1.314
C18-C4,1.555
C23:N19,1.364
C9:C5,1.381
C18-C11,1.537

angle,value (degrees)
C1-C2-O3,104.1
C1-C2-C4,114.2
C1-C2-N19,110.0
O3-C2-C4,109.6
O3-C2-N19,108.3
C4-C2-N19,110.3
C2-C4-C5,110.8
C2-C4-C18,120.1
C5-C4-C18,106.2
C4-C5-N6,123.1
C4-C5-C9,123.6
N6-C5-C9,113.3
C5-N6-N7,115.9
N6-N7-S8,110.2